# Calculated conformers (isolated molecules, atoms numbered as in the SMILES, hydrogens last, ±0.4 kJ/mol)

## O=CC[SiH2]c1ccccc1

conformer: shape | ΔE (kJ/mol)
1: O1-C2-C3-Si4 97°; C2-C3-Si4-C5 -83°; C3-Si4-C5-C6 35° | 0.00
2: O1-C2-C3-Si4 -95°; C2-C3-Si4-C5 -56°; C3-Si4-C5-C6 -81° | 0.41
3: O1-C2-C3-Si4 96°; C2-C3-Si4-C5 178°; C3-Si4-C5-C6 83° | 1.63
4: O1-C2-C3-Si4 -1°; C2-C3-Si4-C5 180°; C3-Si4-C5-C6 89° | 7.38

## O=C[SiH2]CBr

1: O1-C2-Si3-C4 1°; C2-Si3-C4-Br5 179° | 0.00
2: O1-C2-Si3-C4 48°; C2-Si3-C4-Br5 65° | 0.99

## O=C[SiH2]CC1CC1

1: O1-C2-Si3-C4 15°; C2-Si3-C4-C5 78°; Si3-C4-C5-C6 -152° | 0.00
2: O1-C2-Si3-C4 7°; C2-Si3-C4-C5 61°; Si3-C4-C5-C6 81° | 0.46
3: O1-C2-Si3-C4 -1°; C2-Si3-C4-C5 -178°; Si3-C4-C5-C6 -153° | 2.43
4: O1-C2-Si3-C4 -126°; C2-Si3-C4-C5 62°; Si3-C4-C5-C6 -153° | 4.48
5: O1-C2-Si3-C4 122°; C2-Si3-C4-C5 -61°; Si3-C4-C5-C6 -155° | 5.92